A relaxed molecule: computed positions (Å); atoms in the order of the SMILES, hydrogens last

22
C10H11Cl
C 2.033 -2.427 1.413
C 1.728 -1.044 0.848
C 1.512 -1.100 -0.634
C 0.562 -0.485 -1.351
C -0.459 0.454 -0.858
C -1.745 0.416 -1.406
C -2.741 1.282 -0.977
C -2.444 2.215 0.008
Cl -3.676 3.306 0.547
C -1.171 2.296 0.554
C -0.187 1.417 0.117
H 1.197 -3.105 1.247
H 2.912 -2.857 0.933
H 2.225 -2.381 2.484
H 0.850 -0.627 1.340
H 2.562 -0.374 1.073
H 2.186 -1.757 -1.175
H 0.507 -0.711 -2.410
H -1.970 -0.310 -2.177
H -3.734 1.240 -1.398
H -0.953 3.044 1.302
H 0.812 1.504 0.520

Bonds of each atom but hydrogen, with their lengths:
C1: C2 1.525, H12 1.089, H13 1.090, H14 1.089
C2: C1 1.525, C3 1.499, H15 1.089, H16 1.093
C3: C2 1.499, C4 1.340, H17 1.086
C4: C3 1.340, C5 1.472, H18 1.084
C5: C4 1.472, C6 1.398, C11 1.397
C6: C5 1.398, C7 1.388, H19 1.083
C7: C6 1.388, C8 1.389, H20 1.079
C8: C7 1.389, Cl9 1.732, C10 1.388
Cl9: C8 1.732
C10: C8 1.388, C11 1.390, H21 1.080
C11: C5 1.397, C10 1.390, H22 1.081

Double bond: C3=C4
Aromatic bonds: C5:C6, C5:C11, C6:C7, C7:C8, C8:C10, C10:C11

C3=C4 Z: C2 and C5 on the same side

SMILES: CC/C=C\c1ccc(Cl)cc1